Calculated geometry (gas phase, Å, at the energy minimum):

NN[C@@H]1N[C@@H]2C[C@@H](/N=C\n3ccnc3)[C@@H]2[C@H]1O, C10H16N6O

33
NN[C@@H]1N[C@@H]2C[C@@H](/N=C\n3ccnc3)[C@@H]2[C@H]1O
H -1.155 -0.961 1.984
H 0.524 1.528 2.482
H -2.428 1.255 -5.336
C 0.535 0.536 0.481
N 1.370 -0.424 2.564
H -1.441 -0.165 -0.338
H -3.264 2.781 -3.205
H 0.428 -1.607 0.240
C 0.420 0.550 2.020
H 0.965 -2.957 2.924
C -2.058 1.275 -4.327
C -0.831 0.724 -2.661
H -0.056 0.295 -2.050
O 1.874 -0.810 -1.003
C 2.092 -1.033 1.434
C -1.060 0.117 1.868
H 2.015 0.021 3.199
N -1.016 0.463 -3.927
H 1.077 1.334 -0.026
H 3.112 -2.532 2.317
H 3.048 -0.538 1.239
N 2.400 -2.439 1.600
H 2.242 -1.689 -1.128
C -2.489 2.041 -3.290
N -1.711 1.682 -2.201
H -1.801 0.632 2.474
C 1.179 -0.814 0.227
N 1.219 -3.158 1.963
C -1.011 0.537 0.380
H -2.253 3.306 -1.031
C -1.826 2.313 -0.944
N -1.523 1.878 0.204
H 1.422 -4.141 1.866

Rotational constants (GHz): 0.987, 0.269, 0.230

COc1ccc([C@@H](CBr)C(=O)O)cc1, C10H11BrO3

25
COc1ccc([C@@H](CBr)C(=O)O)cc1
H 2.017 -2.104 -1.097
Br 2.687 -4.032 0.311
C -2.554 2.998 -1.692
H 0.594 -3.059 -0.596
C -1.076 -0.643 1.011
H -2.294 2.535 -2.645
C 0.198 -0.609 0.440
C 0.460 0.338 -0.544
O -2.810 2.021 -0.702
H -1.297 -1.369 1.782
H 0.893 -2.152 1.740
C -1.785 1.190 -0.378
O 2.594 -0.648 2.559
C 1.515 -2.590 -0.267
O 3.361 -0.520 0.458
C 2.523 -0.887 1.239
H -3.474 3.561 -1.801
C 1.251 -1.614 0.864
H -0.281 1.963 -1.720
C -0.520 1.238 -0.957
H -1.751 3.670 -1.384
H 1.446 0.392 -0.987
H -3.045 0.226 1.052
C -2.060 0.244 0.611
H 3.408 -0.148 2.703

Rotational constants (GHz): 1.169, 0.209, 0.198

CC(C)[C@@H](C)CO, C6H14O

21
CC(C)[C@@H](C)CO
H -2.164 0.743 -1.301
C -0.384 -0.367 -0.733
C -1.889 -0.252 -0.949
H -0.049 1.628 2.131
H -0.117 -0.130 2.111
H -0.403 -2.519 -0.888
H 2.019 -0.102 0.742
H 1.043 -1.894 -0.109
C -0.033 -1.754 -0.205
C 0.143 0.775 0.151
H -2.226 -0.977 -1.690
H 1.978 1.665 0.802
H 3.141 0.884 -1.037
H 0.103 -0.248 -1.702
H -2.440 -0.448 -0.028
C -0.416 0.768 1.570
H -0.159 1.710 -0.333
C 1.659 0.792 0.223
O 2.186 0.850 -1.096
H -1.503 0.814 1.573
H -0.490 -1.938 0.768

Rotational constants (GHz): 3.171, 1.881, 1.585